Calculated reaction thermochemistry (isolated molecules, 298.15 K, ±0.8 kcal/mol)

reaction: ΔH (kcal/mol) | Gibbs energy of reaction (kcal/mol) | log10 K
CCc1ccc2cc(CN)oc2c1 + C (methane) ⇌ CC (ethane) + Cc1ccc2cc(CN)oc2c1: 2.7 | 1.4 | -1.0
CCc1ccc2cc(CN)oc2c1 + C (methane) ⇌ CCc1ccc2cc(C)oc2c1 + CN (methylamine): 3.7 | 1.8 | -1.3
CSCOS(C)(=O)=O + N (ammonia) ⇌ CSCN + CS(=O)(=O)O: -1.2 | -2.5 | 1.8
CSCOS(C)(=O)=O + O (water) ⇌ CS(=O)(=O)O + CSCO: 1.6 | 0.3 | -0.2
COc1ccc(COB(O)O)cc1 + ClCl (chlorine) ⇌ COc1ccc(COB(O)O)cc1Cl + Cl (hydrogen chloride): -27.7 | -27.0 | 19.8
COc1ccc(COB(O)O)cc1 + O[N+](=O)[O-] (nitric acid) ⇌ COc1ccc(COB(O)O)c([N+](=O)[O-])c1 + O (water): -28.1 | -26.3 | 19.3